Reaction thermochemistry (calculated, isolated molecules, 298.15 K, ±0.6 kcal/mol)

| reaction | heat of reaction (kcal/mol) |
| --- | --- |
| O=C=C(Cc1cccs1)C1CC1 + ClCl ⇌ O=C=C(Cc1ccc(Cl)s1)C1CC1 + Cl | -25.5 |
| O=C=C(Cc1cccs1)C1CC1 + ClCl ⇌ O=C=C(Cc1cccs1)C1(Cl)CC1 + Cl | -30.4 |
| O=C=C(Cl)CC(=O)O + CO ⇌ COC(=O)CC(Cl)=C=O + O | -5.2 |
| O=C=C(Cl)CC(=O)O + CN ⇌ CNC(=O)CC(Cl)=C=O + O | -7.2 |
| O=C=C(Cl)CCF + C ⇌ CC(Cl)=C=O + CCF | 1.8 |
| O=C=C(Cl)CCF + ClCl ⇌ O=C=C(Cl)CC(F)Cl + Cl | -30.7 |
| O=C=C(O)CC1CCC1 + [H][H] ⇌ CCCCCC(O)=C=O | -33.6 |
| O=C=C(O)CC1CCC1 + ClCl ⇌ O=C=C(O)CC1(Cl)CCC1 + Cl | -34.7 |